# Electron affinities of radicals (calculated, gas phase, 298.15 K, from a machine-learned potential, ±0.5 kcal/mol)

radical: anion; electron affinity (kcal/mol)
C1CC2C[N]C2CS1: C1CC2C[N-]C2CS1; 21.6
CCCOC(=O)[C](O)CN: CCCOC(=O)[C-](O)CN; 31.1
[CH2]C(=O)NCSCOC: [CH2-]C(=O)NCSCOC; 40.9
C#CCOC(=O)N[CH]C(C)=O: C#CCOC(=O)N[CH-]C(C)=O; 42.7
[O]Cc1c[nH]c(Cc2ccccc2)n1: [O-]Cc1c[nH]c(Cc2ccccc2)n1; 43.3
CC([S])CC(C)(C)C: CC([S-])CC(C)(C)C; 48.3
[CH2]C(=O)Oc1ccc(C)s1: [CH2-]C(=O)Oc1ccc(C)s1; 51.5
[CH2]C(=O)N=Cc1cccs1: [CH2-]C(=O)N=Cc1cccs1; 51.5
C#CCOC(=O)NCC([CH2])=O: C#CCOC(=O)NCC([CH2-])=O; 55.5
O=C(O)C1NC[N]C(C(F)F)C1O: O=C(O)C1NC[N-]C(C(F)F)C1O; 56.7
CCCOC(=O)C([O])CN: CCCOC(=O)C([O-])CN; 59.4
[CH2]C(=O)Oc1cc(OC(C)=O)on1: [CH2-]C(=O)Oc1cc(OC(C)=O)on1; 59.4
OCC1=C[N]C(Cc2ccccc2)=N1: OCc1c[n-]c(Cc2ccccc2)n1; 64.5
[CH2]C(=O)Oc1cc(OC(C)=O)no1: [CH2-]C(=O)Oc1cc(OC(C)=O)no1; 65.0
[O]C1C(C(=O)O)NCNC1C(F)F: O=C(O)C1NCNC(C(F)F)C1[O-]; 67.6
COCSC[N]C(C)=O: COCSC[N-]C(C)=O; 71.1
CC(C)(C)C[N]C(=O)c1cccc(C(F)(F)F)c1: CC(C)(C)C[N-]C(=O)c1cccc(C(F)(F)F)c1; 74.9
C#CCOC(=O)[N]CC(C)=O: C#CCOC(=O)[N-]CC(C)=O; 75.3
[C]#CCOC(=O)NCC(C)=O: [C-]#CCOC(=O)NCC(C)=O; 77.0
[O]C(=O)C1NCNC(C(F)F)C1O: O=C([O-])C1NCNC(C(F)F)C1O; 101.9